## Enthalpies of isomers (calculated, gas phase, 298.15 K, ±0.3 kcal/mol)

### C6H13N3

isomer: enthalpy above the lowest of these (kcal/mol)
- CN(C)/N=C/C=C/CN: 44.3
- CC[C@@](N)(C#N)N(C)C: 13.2
- CCC[C@@](N)(C#N)CN: 0.0

### C20H37N3O

- CO[C@@H]1CC[C@@H]2[C@H]([C@@H](C)N3CCC[C@H]4CCC[C@H]43)CN[C@@H](N)[C@H]2C1: 9.2
- CO[C@@H]1CC[C@@H]2[C@@H](C1)[C@H](N)NC[C@H]2[C@@H](C)N1CCC[C@H]2CCC[C@@H]21: 1.8
- CO[C@@H]1CC[C@@H]2[C@H](C1)[C@@H](N)NC[C@@H]2[C@H](C)N1CCC[C@@H]2CCC[C@@H]21: 1.1
- CO[C@@H]1CC[C@@H]2[C@@H](C1)[C@H](N)NC[C@H]2[C@H](C)N1CCC[C@@H]2CCC[C@H]21: 0.0

### C7H12ClNO3

- O/N=C\[C@@]1(O)CC[C@@H](O)C[C@H]1Cl: 2.6
- O/N=C/[C@@]1(O)CC[C@H](O)C[C@@H]1Cl: 0.9
- O/N=C/[C@@]1(O)CC[C@H](O)C[C@H]1Cl: 0.7
- O/N=C/[C@@]1(O)CC[C@@H](O)C[C@@H]1Cl: 0.0